## Electron affinities of radicals, calculated (gas phase, 298.15 K, ±1.9 kJ/mol)

radical,anion,electron affinity (kJ/mol)
[O]OC(=O)C=CC1CC1,O=C(C=CC1CC1)O[O-],221
[O]B(O)C=CC(=O)O,O=C(O)C=CB([O-])O,340
[O]C(=O)C=CCCl,O=C([O-])C=CCCl,358
[O]C(=O)C=CCO,O=C([O-])C=CCO,372